Geometry and vibrations (calculated, isolated molecules, Å, at the energy minimum)

CC(C)(C)O[C@H]1SN(C=O)C[C@H]1O, C8H15NO3S:

Vibrational wavenumbers, cm⁻¹: 32, 37, 58, 88, 166, 199, 212, 224, 238, 265, 287, 297, 333, 343, 371, 393, 417, 440, 466, 477, 507, 521, 566, 655, 773, 787, 840, 878, 911, 929, 939, 962, 1002, 1025, 1041, 1049, 1057, 1084, 1115, 1138, 1193, 1211, 1227, 1279, 1285, 1308, 1319, 1342, 1349, 1363, 1407, 1408, 1412, 1431, 1444, 1479, 1485, 1490, 1506, 1509, 1512, 1521, 1755, 3010, 3040, 3042, 3047, 3077, 3090, 3107, 3114, 3121, 3125, 3130, 3131, 3136, 3137, 3781
Zero-point energy: 146.4 kcal/mol
Entropy at 298.15 K (vibrations below 60 cm^-1 counted as 60): 491.8 J/(mol K)
Rotational constants (GHz): 0.959, 0.550, 0.500

28
C8H15NO3S
N 1.980 0.989 1.565
C 0.839 1.223 2.454
H 0.247 -1.768 -2.846
C -0.145 0.041 2.278
H -1.318 0.191 -3.199
H -0.101 -1.711 0.962
O -0.276 0.091 -0.072
H -0.022 -0.666 3.096
C -1.014 0.572 -2.225
H -1.598 -2.319 -0.415
C 0.240 -0.676 0.972
H -1.839 1.143 -1.802
H 1.170 1.303 3.487
H -2.188 -1.888 -2.014
S 2.054 -0.647 1.071
H -0.164 1.239 -2.357
H -1.653 0.855 1.439
H -2.656 -0.915 -0.612
H 0.371 2.160 2.159
O -1.492 0.433 2.290
H 1.396 -0.711 -2.010
C 2.329 1.965 0.656
O 2.026 3.129 0.764
H 0.815 -2.190 -1.236
C -1.842 -1.479 -1.065
C -0.642 -0.575 -1.306
C 0.530 -1.357 -1.878
H 2.953 1.566 -0.155

N[C@H](C(=O)NC[C@@H]1CO1)c1ccncc1, C10H13N3O2:

Vibrational wavenumbers, cm⁻¹: 15, 24, 36, 61, 75, 108, 217, 219, 237, 263, 285, 308, 373, 384, 420, 479, 516, 524, 602, 642, 674, 685, 732, 765, 791, 822, 854, 866, 885, 892, 936, 953, 984, 1006, 1008, 1019, 1090, 1096, 1103, 1111, 1119, 1155, 1162, 1171, 1185, 1225, 1244, 1261, 1281, 1288, 1308, 1338, 1357, 1368, 1387, 1445, 1462, 1471, 1530, 1536, 1561, 1611, 1644, 1658, 1748, 3037, 3067, 3114, 3127, 3147, 3173, 3176, 3204, 3206, 3210, 3505, 3591, 3598
Zero-point energy: 144.0 kcal/mol
Entropy at 298.15 K (vibrations below 60 cm^-1 counted as 60): 498.3 J/(mol K)
Rotational constants (GHz): 0.884, 0.371, 0.324

28
C10H13N3O2
H -0.584 4.711 1.262
H 0.475 -2.875 2.808
H -1.747 3.848 2.392
H -1.305 -2.564 -1.715
O -1.079 0.383 -2.003
H -0.970 2.684 -1.295
H 1.591 -1.352 1.207
O 0.040 2.791 1.932
H 0.702 -1.367 -2.418
H 2.746 -1.490 -0.942
H -2.297 -4.036 0.016
C -1.429 -3.431 0.247
C 0.738 -1.937 0.894
C 0.850 -0.920 -1.431
C -0.962 3.774 1.652
N 0.543 1.398 -0.772
N 2.244 -0.629 -1.116
C -0.854 2.569 0.836
N -0.959 -3.533 1.494
C 0.106 -2.789 1.794
H -1.559 1.762 0.999
C -0.211 2.606 -0.519
C 0.003 0.358 -1.442
C 0.245 -1.848 -0.403
H 0.456 3.465 -0.578
C -0.871 -2.615 -0.726
H 2.690 -0.178 -1.903
H 1.397 1.216 -0.269